Calculated geometry and vibrations (gas phase, Å, at the energy minimum)

C[C@@H]1CC[C@@H]2[C@@H](C1)C[C@@H](C(C)(C)C)[C@@H]2C(=O)O, C15H26O2

43
C15H26O2
C 1.551 -0.155 -0.115
H -1.511 2.288 0.896
H 4.086 -0.023 -2.463
C 0.625 1.001 -0.594
H 4.009 -2.241 -1.353
H -3.907 1.668 0.789
C -1.857 1.620 0.101
H -2.040 2.236 -0.781
H -4.600 -1.311 1.306
C -3.145 0.925 0.546
C -4.239 -0.691 2.129
C 2.462 -0.731 -1.214
H 1.125 -1.683 1.405
H -0.221 0.327 1.865
H 3.986 0.780 -0.892
H -2.157 -1.692 0.657
H 2.689 -2.679 -0.268
C 3.396 0.371 -1.715
O 1.388 2.467 1.175
C -0.555 -0.319 1.045
H 2.208 0.263 0.652
H 0.953 4.151 -0.264
H 2.844 1.191 -2.176
H 0.263 -1.926 -0.114
C 3.310 -1.851 -0.611
H 3.888 -1.484 0.239
H -1.167 -0.086 -0.974
H -2.608 0.614 2.589
H -5.016 0.036 2.365
C 1.672 -1.293 -2.396
H 0.665 1.153 -1.670
C -1.832 -1.023 1.463
H 1.050 -0.533 -2.871
C -0.798 0.566 -0.171
H 1.028 -2.119 -2.096
H -3.538 0.333 -0.288
H 2.360 -1.671 -3.153
C -2.938 -0.003 1.745
H -4.102 -1.335 2.998
C 0.621 -1.167 0.588
H -1.666 -1.645 2.347
O 0.741 3.357 -0.772
C 0.978 2.312 0.052

Frequencies (harmonic, cm-1): 26, 54, 66, 74, 117, 139, 156, 196, 220, 238, 247, 258, 265, 271, 277, 305, 311, 342, 368, 384, 396, 418, 432, 463, 498, 520, 530, 592, 603, 636, 680, 774, 796, 811, 828, 859, 899, 915, 928, 934, 947, 950, 959, 963, 984, 1015, 1023, 1027, 1036, 1056, 1080, 1084, 1100, 1123, 1144, 1147, 1158, 1162, 1192, 1203, 1228, 1246, 1262, 1267, 1276, 1283, 1299, 1302, 1312, 1325, 1327, 1342, 1349, 1374, 1378, 1384, 1398, 1400, 1402, 1404, 1411, 1415, 1431, 1434, 1484, 1488, 1490, 1492, 1493, 1499, 1502, 1505, 1506, 1513, 1516, 1524, 1804, 2985, 2992, 2999, 3008, 3012, 3021, 3022, 3025, 3025, 3029, 3035, 3045, 3057, 3066, 3076, 3096, 3097, 3098, 3098, 3099, 3102, 3106, 3106, 3108, 3112, 3763
Zero-point energy: 245.1 kcal/mol
Entropy at 298.15 K (vibrations below 60 cm^-1 counted as 60): 552.2 J/(mol K)
Rotational constants (GHz): 0.714, 0.320, 0.257

C[C@@H]1CC[C@@H]2[C@H](C1)C[C@@H](C(C)(C)C)[C@H]2C(=O)O, C15H26O2

43
C15H26O2
H -0.376 1.044 2.782
H -0.910 -1.944 2.779
H 1.914 -0.801 0.254
C -0.601 -1.596 -2.026
C 1.018 -0.206 0.431
H 3.328 1.921 -2.132
C -1.000 0.171 3.006
H -1.491 0.295 -1.777
H 2.172 2.517 -0.937
H 0.099 0.858 -3.601
C -0.805 -0.341 -1.219
H 2.600 -1.187 -1.734
C 0.870 1.463 -3.124
H -1.824 -0.765 4.767
H -2.064 -1.532 0.117
C -2.326 0.346 2.274
H -0.925 -2.322 -3.714
H 1.558 -1.131 -3.153
O -0.092 -2.620 -1.647
C -0.112 -1.105 0.970
H -1.688 0.990 4.894
C -2.099 0.505 0.777
H 0.123 -2.127 0.676
C -1.199 0.093 4.512
C -1.364 -0.694 0.174
H 1.608 1.726 -3.883
C -0.303 -1.081 2.484
H 3.069 -0.242 -3.145
C 2.616 1.615 -1.365
H 0.130 1.435 -0.605
H -2.955 -0.530 2.468
H 0.667 -1.205 2.974
H -2.860 1.214 2.666
C 2.222 -0.541 -2.525
H 1.291 0.569 1.150
H -0.247 -0.023 5.031
H 0.410 2.387 -2.768
C 0.496 0.439 -0.871
C 1.540 0.712 -1.973
O -1.092 -1.474 -3.282
H -3.048 0.643 0.253
H 3.169 1.103 -0.578
H -1.520 1.419 0.617

Frequencies (harmonic, cm-1): 38, 58, 81, 93, 118, 132, 165, 187, 230, 233, 245, 252, 264, 274, 278, 305, 316, 339, 359, 376, 387, 424, 438, 459, 498, 521, 580, 624, 637, 664, 712, 763, 781, 805, 830, 851, 870, 899, 917, 937, 948, 953, 962, 969, 994, 997, 1015, 1027, 1034, 1055, 1060, 1081, 1100, 1104, 1117, 1144, 1156, 1169, 1188, 1224, 1230, 1245, 1250, 1267, 1280, 1290, 1296, 1308, 1318, 1325, 1332, 1341, 1354, 1367, 1379, 1384, 1396, 1399, 1402, 1407, 1410, 1415, 1433, 1437, 1483, 1485, 1490, 1492, 1494, 1500, 1503, 1504, 1506, 1514, 1520, 1526, 1805, 2991, 3003, 3010, 3016, 3022, 3025, 3025, 3029, 3032, 3040, 3047, 3051, 3063, 3073, 3082, 3086, 3093, 3098, 3098, 3100, 3106, 3107, 3110, 3116, 3135, 3758
Zero-point energy: 245.4 kcal/mol
Entropy at 298.15 K (vibrations below 60 cm^-1 counted as 60): 547.8 J/(mol K)
Rotational constants (GHz): 0.763, 0.315, 0.275

C[C@@H]1CC[C@@H]2[C@H](C1)C[C@H](C(C)(C)C)[C@@H]2C(=O)O, C15H26O2

43
C15H26O2
H -1.242 0.188 -4.022
O -1.701 -1.637 -0.004
O -2.712 -0.733 1.771
C 0.559 0.462 -1.127
C -0.564 0.768 -3.391
C 2.481 -1.022 2.624
H 2.735 -1.539 3.550
H 2.262 -0.525 -0.158
H 0.677 -0.790 4.626
H -0.795 2.717 -2.479
C 0.961 -0.906 2.484
C -1.859 1.306 -1.274
H 0.819 0.785 3.842
C 1.174 -0.511 -0.107
H -0.022 2.173 -4.954
H 1.295 1.231 -1.378
H -0.679 -0.146 3.701
H 0.813 -1.521 -0.306
C 0.104 -0.214 -2.414
H 0.958 -0.693 -2.901
H -0.592 -1.009 -2.147
H -0.705 -2.322 2.470
H -2.251 2.123 -3.248
H -3.270 -1.503 1.601
H 1.170 0.928 1.457
C -1.401 1.818 -2.636
C 0.409 -0.221 3.735
C 0.381 -2.319 2.397
H 0.761 -2.912 3.231
C -0.794 0.397 0.954
H -2.567 1.998 -0.815
H -0.306 2.158 -0.111
H -1.185 1.055 1.727
H 2.914 -1.587 1.798
H 2.950 -0.037 2.646
H 1.200 1.981 -3.700
C -1.742 -0.764 0.827
H 0.662 -2.821 1.473
C 0.456 1.447 -4.295
H 0.981 0.720 -4.915
C 0.666 -0.026 1.254
C -0.627 1.149 -0.387
H -2.374 0.351 -1.399

Frequencies (harmonic, cm-1): 44, 53, 74, 87, 118, 131, 151, 208, 233, 237, 255, 264, 270, 286, 290, 308, 320, 362, 371, 380, 394, 415, 455, 481, 496, 536, 546, 574, 615, 657, 728, 752, 790, 800, 813, 856, 876, 900, 905, 948, 950, 955, 960, 981, 983, 999, 1029, 1034, 1038, 1053, 1070, 1075, 1091, 1119, 1123, 1143, 1160, 1171, 1198, 1223, 1226, 1241, 1247, 1258, 1275, 1289, 1299, 1307, 1322, 1326, 1340, 1342, 1348, 1356, 1370, 1382, 1393, 1398, 1401, 1401, 1406, 1412, 1432, 1444, 1486, 1490, 1494, 1496, 1498, 1499, 1503, 1506, 1514, 1516, 1519, 1526, 1802, 2983, 3006, 3015, 3022, 3022, 3024, 3025, 3033, 3035, 3039, 3039, 3058, 3075, 3084, 3091, 3094, 3095, 3099, 3100, 3104, 3105, 3108, 3111, 3113, 3132, 3757
Zero-point energy: 245.6 kcal/mol
Entropy at 298.15 K (vibrations below 60 cm^-1 counted as 60): 546.5 J/(mol K)
Rotational constants (GHz): 0.840, 0.317, 0.272

COc1c([C@@](C)(F)[N@@]2C[C@@]2(C)OC(F)(F)F)ccnc1C(=O)O, C13H14F4N2O4

37
C13H14F4N2O4
F -0.620 0.493 -2.470
C 0.981 -2.598 0.139
N -0.811 -1.117 -0.772
H -3.012 -0.190 -1.888
C -1.062 0.247 -1.162
H -2.974 0.364 -0.198
C -0.287 1.174 -0.242
C 0.452 -1.772 -0.993
H 2.189 3.480 -0.258
H -0.746 -1.820 -2.834
H 0.919 2.000 -1.806
C 1.410 2.828 0.112
H 0.162 -3.140 0.605
F 1.378 -1.406 -3.784
H -1.267 -1.554 1.919
O 0.829 3.182 3.936
C -2.553 0.505 -1.187
O -0.799 1.674 4.071
H 1.441 -1.946 0.880
H -1.887 -0.636 3.331
H 1.724 -3.307 -0.217
C -1.191 -0.636 2.499
H -0.182 -0.519 2.886
C 0.220 2.078 1.928
F 3.201 -0.763 -2.853
C 2.105 -1.477 -2.667
O 1.470 -0.981 -1.593
C -0.538 1.201 1.139
H -1.251 -3.074 -1.585
C -0.732 -2.153 -1.807
C 0.012 2.267 3.411
N 1.176 2.864 1.417
H 1.374 3.510 3.196
F 2.452 -2.759 -2.517
O -1.546 0.455 1.642
C 0.699 2.005 -0.751
H -2.734 1.522 -1.525

Frequencies (harmonic, cm-1): 24, 32, 45, 47, 63, 76, 88, 110, 147, 163, 174, 186, 199, 209, 228, 234, 250, 254, 279, 302, 317, 338, 349, 373, 382, 409, 443, 450, 469, 493, 539, 569, 575, 604, 623, 627, 636, 644, 696, 717, 746, 769, 778, 795, 833, 848, 865, 879, 894, 938, 958, 961, 993, 1025, 1039, 1079, 1116, 1121, 1130, 1138, 1145, 1154, 1168, 1190, 1203, 1212, 1236, 1251, 1267, 1280, 1291, 1304, 1309, 1330, 1394, 1405, 1412, 1439, 1453, 1478, 1486, 1489, 1491, 1499, 1504, 1510, 1514, 1515, 1606, 1633, 1829, 3052, 3056, 3060, 3136, 3138, 3139, 3140, 3155, 3173, 3182, 3194, 3236, 3246, 3572
Zero-point energy: 171.2 kcal/mol
Entropy at 298.15 K (vibrations below 60 cm^-1 counted as 60): 638.1 J/(mol K)
Rotational constants (GHz): 0.468, 0.170, 0.160